## Proton affinities, calculated (gas phase, 298.15 K, ±0.5 kcal/mol)

### C=CCNC=COC(C)=O

| ion formed | atom | proton affinity (kcal/mol) |
| --- | --- | --- |
| C=CC[NH2+]C=COC(C)=O | N | 219.1 |
| C=CCNC=COC(C)=[OH+] | O | 205.2 |
| C=CCNC=C[OH+]C(C)=O | O | 185.2 |

### CC(=O)Nc1ncc(S(C)(=O)=O)cn1

| ion formed | atom | proton affinity (kcal/mol) |
| --- | --- | --- |
| CC(=O)Nc1ncc(S(C)(=O)=O)c[nH+]1 | N | 219.4 |
| CC(=[OH+])Nc1ncc(S(C)(=O)=O)cn1 | O | 215.4 |
| CC(=O)Nc1ncc(S(C)(=O)=[OH+])cn1 | O | 190.6 |

### CSC(=O)Cc1ccc(C#N)cc1

| ion formed | atom | proton affinity (kcal/mol) |
| --- | --- | --- |
| CSC(=[OH+])Cc1ccc(C#N)cc1 | O | 198.8 |
| CSC(=O)Cc1ccc(C#[NH+])cc1 | N | 197.0 |
| C[SH+]C(=O)Cc1ccc(C#N)cc1 | S | 187.0 |

### O=C(O)CC=NCO

| ion formed | atom | proton affinity (kcal/mol) |
| --- | --- | --- |
| O=C(O)CC=[NH+]CO | N | 224.2 |

### NNC1CCN1CCc1cnc2ccccc2n1

| ion formed | atom | proton affinity (kcal/mol) |
| --- | --- | --- |
| NNC1CC[NH+]1CCc1cnc2ccccc2n1 | N | 242.1 |
| NNC1CCN1CCc1cnc2ccccc2[nH+]1 | N | 237.2 |
| N[NH2+]C1CCN1CCc1cnc2ccccc2n1 | N | 234.7 |
| [NH3+]NC1CCN1CCc1cnc2ccccc2n1 | N | 232.7 |
| NNC1CCN1CCc1c[nH+]c2ccccc2n1 | N | 225.6 |

### COCC(C)CC(F)(F)F

| ion formed | atom | proton affinity (kcal/mol) |
| --- | --- | --- |
| C[OH+]CC(C)CC(F)(F)F | O | 196.3 |

### CNC(=O)NCS(C)(=O)=O

| ion formed | atom | proton affinity (kcal/mol) |
| --- | --- | --- |
| CNC(=[OH+])NCS(C)(=O)=O | O | 217.1 |

### CC(CCC(=O)O)C1CC1

| ion formed | atom | proton affinity (kcal/mol) |
| --- | --- | --- |
| CC(CCC(O)=[OH+])C1CC1 | O | 198.4 |